**Heats of reaction (calculated, gas phase, 298.15 K, machine-learned potential, ±3 kJ/mol)**

| reaction | type | ΔH (kJ/mol) |
| --- | --- | --- |
| Oc1cc(Cl)ccn1 + O[N+](=O)[O-] (nitric acid) → O=[N+]([O-])c1cnc(O)cc1Cl + O (water) | nitration of the aromatic ring with nitric acid | -91.5 |
| CCc1ccc(OC)o1 + ClCl (chlorine) → CCc1oc(OC)cc1Cl + Cl (hydrogen chloride) | chlorination of the aromatic ring | -114.7 |